Computed bond lengths and angles (isolated molecules, atoms numbered as in the SMILES, hydrogens last)

CP(C)c1snnc1S(C)(=O)=O

bond    length (Å)
C1-P2   1.835
P2-C3   1.839
P2-C4   1.828
C4:S5   1.697
S5:N6   1.681
N6:N7   1.286
N7:C8   1.362
C8-S9   1.764
S9-C10  1.760
S9=O11  1.430
S9=O12  1.434
C8:C4   1.381

angle      value (degrees)
C1-P2-C3   99.0
C1-P2-C4   99.9
C3-P2-C4   98.6
P2-C4-S5   124.2
P2-C4-C8   130.8
S5-C4-C8   104.8
C4-S5-N6   94.7
S5-N6-N7   110.8
N6-N7-C8   113.5
N7-C8-S9   117.7
N7-C8-C4   116.2
S9-C8-C4   126.1
C8-S9-C10  102.6
C8-S9-O11  108.7

CP(C)n1c(NO)nnc1C(=O)Nc1nc(C#CF)n[nH]1

bond     length (Å)
C1-P2    1.820
P2-C3    1.820
P2-N4    1.777
N4:C5    1.370
C5-N6    1.388
N6-O7    1.430
C5:N8    1.310
N8:N9    1.366
N9:C10   1.310
C10-C11  1.479
C11=O12  1.223
C11-N13  1.358
N13-C14  1.378
C14:N15  1.314
N15:C16  1.367
C16-C17  1.424
C17#C18  1.197
C18-F19  1.276
C16:N20  1.324
N20:N21  1.354
C10:N4   1.382
N21:C14  1.341

angle       value (degrees)
C1-P2-C3    102.4
C1-P2-N4    101.1
C3-P2-N4    101.3
P2-N4-C5    120.9
P2-N4-C10   136.8
C5-N4-C10   101.8
N4-C5-N6    123.1
N4-C5-N8    112.9
N6-C5-N8    123.8
C5-N6-O7    110.5
C5-N8-N9    106.1
N8-N9-C10   108.1
N9-C10-C11  120.3
N9-C10-N4   111.2

CP(C)n1cc(/C=N/[C@@H]2COC[C@H]2CN)nc1CN

bond     length (Å)
C1-P2    1.829
P2-C3    1.826
P2-N4    1.750
N4:C5    1.378
C5:C6    1.369
C6-C7    1.454
C7=N8    1.274
N8-C9    1.447
C9-C10   1.535
C10-O11  1.414
O11-C12  1.422
C12-C13  1.530
C13-C14  1.520
C14-N15  1.461
C6:N16   1.381
N16:C17  1.310
C17-C18  1.489
C18-N19  1.468
C17:N4   1.377
C13-C9   1.546

angle      value (degrees)
C1-P2-C3   99.6
C1-P2-N4   99.2
C3-P2-N4   99.8
P2-N4-C5   129.6
P2-N4-C17  124.4
C5-N4-C17  106.0
N4-C5-C6   106.3
C5-C6-C7   128.9
C5-C6-N16  110.2
C7-C6-N16  120.9
C6-C7-N8   122.1
C7-N8-C9   117.1
N8-C9-C10  111.2
N8-C9-C13  111.8

CP(C)n1cc(/C=N\[C@@H]2COC[C@H]2CN)nc1CN

bond     length (Å)
C1-P2    1.829
P2-C3    1.826
P2-N4    1.750
N4:C5    1.377
C5:C6    1.372
C6-C7    1.461
C7=N8    1.275
N8-C9    1.460
C9-C10   1.541
C10-O11  1.428
O11-C12  1.423
C12-C13  1.519
C13-C14  1.521
C14-N15  1.463
C6:N16   1.384
N16:C17  1.309
C17-C18  1.489
C18-N19  1.467
C17:N4   1.377
C13-C9   1.531

angle      value (degrees)
C1-P2-C3   99.7
C1-P2-N4   99.2
C3-P2-N4   99.8
P2-N4-C5   130.1
P2-N4-C17  124.3
C5-N4-C17  105.6
N4-C5-C6   106.8
C5-C6-C7   124.0
C5-C6-N16  109.6
C7-C6-N16  126.4
C6-C7-N8   130.9
C7-N8-C9   120.0
N8-C9-C10  111.5
N8-C9-C13  108.5

CP(C)n1cc2c(c1F)CCC[C@@H]2OC(F)(F)F

bond     length (Å)
C1-P2    1.828
P2-C3    1.828
P2-N4    1.739
N4:C5    1.387
C5:C6    1.368
C6:C7    1.432
C7:C8    1.359
C8-F9    1.334
C7-C10   1.496
C10-C11  1.529
C11-C12  1.527
C12-C13  1.521
C13-O14  1.468
O14-C15  1.328
C15-F16  1.322
C15-F17  1.344
C15-F18  1.343
C8:N4    1.373
C13-C6   1.489

angle      value (degrees)
C1-P2-C3   100.0
C1-P2-N4   101.1
C3-P2-N4   100.8
P2-N4-C5   122.1
P2-N4-C8   131.4
C5-N4-C8   106.4
N4-C5-C6   108.6
C5-C6-C7   108.3
C5-C6-C13  129.8
C7-C6-C13  121.9
C6-C7-C8   104.9
C6-C7-C10  124.0
C8-C7-C10  131.2
C7-C8-F9   128.8

CP(C)n1ccc([C@@H](O)[C@@H]2CCCc3ncccc32)c1

bond     length (Å)
C1-P2    1.829
P2-C3    1.828
P2-N4    1.738
N4:C5    1.379
C5:C6    1.370
C6:C7    1.426
C7-C8    1.496
C8-O9    1.431
C8-C10   1.545
C10-C11  1.530
C11-C12  1.525
C12-C13  1.522
C13-C14  1.506
C14:N15  1.341
N15:C16  1.333
C16:C17  1.388
C17:C18  1.387
C18:C19  1.394
C7:C20   1.377
C20:N4   1.376
C19-C10  1.509
C19:C14  1.401

angle      value (degrees)
C1-P2-C3   99.3
C1-P2-N4   100.3
C3-P2-N4   100.1
P2-N4-C5   122.9
P2-N4-C20  128.4
C5-N4-C20  108.4
N4-C5-C6   108.6
C5-C6-C7   107.5
C6-C7-C8   125.8
C6-C7-C20  106.8
C8-C7-C20  127.5
C7-C8-O9   111.6
C7-C8-C10  115.8
O9-C8-C10  106.3